## Calculated electron affinities of radicals (isolated molecules, 298.15 K, ±2 kJ/mol)

{"radical": "[C]#Cc1cccnc1S", "anion": "[C-]#Cc1cccnc1S", "electron_affinity_kj_per_mol": 352}
{"radical": "C#Cc1cccnc1[S]", "anion": "C#Cc1cccnc1[S-]", "electron_affinity_kj_per_mol": 267}